Reaction thermochemistry, calculated (isolated molecules, 298.15 K, ±0.7 kcal/mol)

reaction: heat of reaction (kcal/mol), ΔG (kcal/mol), log10 K
C#CCN(C)C(=O)CP(C)C + [H][H] (hydrogen) -> C=CCN(C)C(=O)CP(C)C: -41.8, -32.9, 24.1
C#CCN(C)C(=O)CP(C)C + ClCl (chlorine) -> C#CCN(C)C(=O)C(Cl)P(C)C + Cl (hydrogen chloride): -24.9, -24.1, 17.7
C#CCN(C)C(=O)CP(C)C + C (methane) -> C#CC (propyne) + CN(C)C(=O)CP(C)C: 1.7, 0.1, -0.1
C#CCN(C)C(=O)CP(C)C + C (methane) -> C#CCN(C)C=O + CCP(C)C: 8.7, 6.1, -4.5
C#CCN(C)C(=O)CP(C)C + O (water) -> C#CCNC + CP(C)CC(=O)O: 5.0, 3.8, -2.8
C#CCN(C)C(=O)CP(C)C + ClCl (chlorine) -> C#CC(Cl)N(C)C(=O)CP(C)C + Cl (hydrogen chloride): -28.3, -27.5, 20.1